Computed conformers (gas phase, atoms numbered as in the SMILES, hydrogens last, machine-learned potential, ±0.1 kcal/mol)

N#Cc1nnccc1/C=C/CC(=O)c1ccccc1

conformer: shape | energy above the lowest (kcal/mol)
- 1: C7-C8-C9-C10 -22°; C9-C10-C11-C12 -130°; C10-C11-C12-O13 -3°; C11-C12-C14-C15 2° | 0.00
- 2: C7-C8-C9-C10 -28°; C9-C10-C11-C12 120°; C10-C11-C12-O13 96°; C11-C12-C14-C15 -178° | 0.51

N#Cc1nnccc1/C=C\CC(=O)c1ccccc1

- 1: C7-C8-C9-C10 -56°; C9-C10-C11-C12 -16°; C10-C11-C12-O13 121°; C11-C12-C14-C15 167° | 0.00
- 2: C7-C8-C9-C10 46°; C9-C10-C11-C12 -100°; C10-C11-C12-O13 13°; C11-C12-C14-C15 -4° | 0.63
- 3: C7-C8-C9-C10 61°; C9-C10-C11-C12 103°; C10-C11-C12-O13 92°; C11-C12-C14-C15 -29° | 1.28

O[C@@H](c1ccc2c(n1)CCCCC2)[C@@H]1CO[C@H]2CCN[C@@H]2C1

- 1: H23-O1-C2-C3 -6°; O1-C2-C3-C4 -172°; O1-C2-C14-C15 61°; C2 on C14 equatorial; C18 on C17 equatorial; N20 on C21 equatorial; hydrogen bond O1-H···N8 1.94 Å | 0.00
- 2: H23-O1-C2-C3 -23°; O1-C2-C3-C4 -152°; O1-C2-C14-C15 -65°; C2 on C14 equatorial; C18 on C17 equatorial; N20 on C21 equatorial; hydrogen bond O1-H···N8 2.03 Å | 1.51
- 3: H23-O1-C2-C3 59°; O1-C2-C3-C4 42°; O1-C2-C14-C15 -178°; C2 on C14 equatorial; C18 on C17 equatorial; N20 on C21 equatorial | 3.08
- 4: H23-O1-C2-C3 -9°; O1-C2-C3-C4 -170°; O1-C2-C14-C15 61°; C2 on C14 equatorial; C18 on C17 equatorial; N20 on C21 equatorial; hydrogen bond O1-H···N8 1.94 Å | 3.24
- 5: H23-O1-C2-C3 -20°; O1-C2-C3-C4 -155°; O1-C2-C14-C15 -66°; C2 on C14 equatorial; C18 on C17 equatorial; N20 on C21 equatorial; hydrogen bond O1-H···N8 2.01 Å | 4.37

C=C[C@@H](S/C=C/C#CC)C(N)=O

- 1: C1-C2-C3-S4 13°; C2-C3-S4-C5 68°; C3-S4-C5-C6 157°; C2-C3-C10-N11 -163°; C3-C10-N11-H22 177° | 0.00
- 2: C1-C2-C3-S4 1°; C2-C3-S4-C5 -173°; C3-S4-C5-C6 146°; C2-C3-C10-N11 -98°; C3-C10-N11-H22 175° | 0.28
- 3: C1-C2-C3-S4 109°; C2-C3-S4-C5 69°; C3-S4-C5-C6 -145°; C2-C3-C10-N11 174°; C3-C10-N11-H22 22° | 0.31
- 4: C1-C2-C3-S4 108°; C2-C3-S4-C5 -67°; C3-S4-C5-C6 -143°; C2-C3-C10-N11 -178°; C3-C10-N11-H22 174° | 0.43

O/N=C/O[C@@H](Cc1ncc[nH]1)NO

- 1: H14-O1-N2-C3 178°; N2-C3-O4-C5 5°; C3-O4-C5-C6 165°; O4-C5-C6-C7 -172°; C5-C6-C7-N8 133° | 0.00
- 2: H14-O1-N2-C3 178°; N2-C3-O4-C5 12°; C3-O4-C5-C6 167°; O4-C5-C6-C7 -168°; C5-C6-C7-N8 133°; hydrogen bond O13-H···N2 1.85 Å | 0.69
- 3: H14-O1-N2-C3 -175°; N2-C3-O4-C5 -7°; C3-O4-C5-C6 78°; O4-C5-C6-C7 49°; C5-C6-C7-N8 59°; hydrogen bond N12-H···N8 2.25 Å | 1.37
- 4: H14-O1-N2-C3 -179°; N2-C3-O4-C5 1°; C3-O4-C5-C6 -70°; O4-C5-C6-C7 -161°; C5-C6-C7-N8 133°; hydrogen bond N12-H···N2 2.15 Å | 1.82
- 5: H14-O1-N2-C3 176°; N2-C3-O4-C5 0°; C3-O4-C5-C6 81°; O4-C5-C6-C7 -172°; C5-C6-C7-N8 144° | 2.15

O/N=C\O[C@@H](Cc1ncc[nH]1)NO

- 1: H14-O1-N2-C3 180°; N2-C3-O4-C5 -156°; C3-O4-C5-C6 165°; O4-C5-C6-C7 -65°; C5-C6-C7-N8 -126° | 0.00
- 2: H14-O1-N2-C3 -180°; N2-C3-O4-C5 -145°; C3-O4-C5-C6 80°; O4-C5-C6-C7 61°; C5-C6-C7-N8 111°; hydrogen bond N11-H···O1 2.09 Å | 0.85
- 3: H14-O1-N2-C3 -180°; N2-C3-O4-C5 -157°; C3-O4-C5-C6 146°; O4-C5-C6-C7 -64°; C5-C6-C7-N8 -122°; hydrogen bond N11-H···O1 2.24 Å | 1.00
- 4: H14-O1-N2-C3 -180°; N2-C3-O4-C5 177°; C3-O4-C5-C6 152°; O4-C5-C6-C7 -171°; C5-C6-C7-N8 -40°; hydrogen bond N12-H···N8 2.13 Å | 1.24
- 5: H14-O1-N2-C3 -180°; N2-C3-O4-C5 174°; C3-O4-C5-C6 151°; O4-C5-C6-C7 -169°; C5-C6-C7-N8 132° | 1.50